# Conformers, computed (isolated molecules, atoms numbered as in the SMILES, hydrogens last, from a machine-learned potential, ±0.4 kJ/mol)

## C#CC/C=C/C=C/C=C\CF

conformer: shape, energy above the lowest (kJ/mol)
1: C2-C3-C4-C5 -1°; C4-C5-C6-C7 -180°; C6-C7-C8-C9 -178°; C8-C9-C10-F11 -131°, 0.00
2: C2-C3-C4-C5 -123°; C4-C5-C6-C7 -179°; C6-C7-C8-C9 -177°; C8-C9-C10-F11 -131°, 2.82
3: C2-C3-C4-C5 123°; C4-C5-C6-C7 -179°; C6-C7-C8-C9 -179°; C8-C9-C10-F11 -127°, 2.87
4: C2-C3-C4-C5 0°; C4-C5-C6-C7 -180°; C6-C7-C8-C9 180°; C8-C9-C10-F11 0°, 4.28
5: C2-C3-C4-C5 122°; C4-C5-C6-C7 179°; C6-C7-C8-C9 179°; C8-C9-C10-F11 2°, 6.47

## C#CC/C=C/C=C\C=C/CF

1: C2-C3-C4-C5 0°; C4-C5-C6-C7 -180°; C6-C7-C8-C9 178°; C8-C9-C10-F11 132°, 0.00
2: C2-C3-C4-C5 -124°; C4-C5-C6-C7 179°; C6-C7-C8-C9 -178°; C8-C9-C10-F11 -130°, 3.55
3: C2-C3-C4-C5 -122°; C4-C5-C6-C7 -179°; C6-C7-C8-C9 179°; C8-C9-C10-F11 133°, 3.56
4: C2-C3-C4-C5 4°; C4-C5-C6-C7 175°; C6-C7-C8-C9 -50°; C8-C9-C10-F11 -136°, 4.57
5: C2-C3-C4-C5 0°; C4-C5-C6-C7 -180°; C6-C7-C8-C9 180°; C8-C9-C10-F11 -1°, 4.83

## C#CC/C=C/C=C\C=C\CF

1: C2-C3-C4-C5 0°; C4-C5-C6-C7 180°; C6-C7-C8-C9 -179°; C8-C9-C10-F11 122°, 0.00
2: C2-C3-C4-C5 -122°; C4-C5-C6-C7 -179°; C6-C7-C8-C9 179°; C8-C9-C10-F11 0°, 3.61
3: C2-C3-C4-C5 -2°; C4-C5-C6-C7 -44°; C6-C7-C8-C9 174°; C8-C9-C10-F11 119°, 13.23
4: C2-C3-C4-C5 -2°; C4-C5-C6-C7 -174°; C6-C7-C8-C9 41°; C8-C9-C10-F11 0°, 13.41
5: C2-C3-C4-C5 -124°; C4-C5-C6-C7 -176°; C6-C7-C8-C9 41°; C8-C9-C10-F11 -121°, 16.42